Calculated reaction enthalpies from bond strengths (gas phase, 298.15 K, bond dissociation enthalpies in kJ/mol, ±2 kJ/mol)

NC[SiH2]OCCO + CCl → CC(O)CO[SiH2]CN + Cl: ΔH -36.8 kJ/mol
  broken: C-H in NC[SiH2]OCCO 395.0, C-Cl in CCl 349.7
  formed: C-C in CC(O)CO[SiH2]CN 350.4, H-Cl in Cl 431.1

CN=CS + C → CN=C(C)S + [H][H]: ΔH 28.3 kJ/mol
  broken: C-H in CN=CS 394.9, C-H in C 438.0
  formed: C-C in CN=C(C)S 369.2, H-H in [H][H] 435.4

CCOc1ccoc1C(F)F + [H][H] → CCOc1ccoc1 + FCF: ΔH -24.8 kJ/mol
  broken: C-C in CCOc1ccoc1C(F)F 469.9, H-H in [H][H] 435.4
  formed: C-H in CCOc1ccoc1 505.0, C-H in FCF 425.1